Conformers (calculated, gas phase, atoms numbered as in the SMILES, hydrogens last, ±0.1 kcal/mol)

**C=CC[C@@H](C#N)Oc1ccccc1**

| conformer | shape | relative energy (kcal/mol) |
| --- | --- | --- |
| 1 | C1-C2-C3-C4 114°; C2-C3-C4-C5 59°; C3-C4-O7-C8 166°; C4-O7-C8-C9 -175° | 0.00 |
| 2 | C1-C2-C3-C4 118°; C2-C3-C4-C5 -61°; C3-C4-O7-C8 165°; C4-O7-C8-C9 -172° | 0.44 |
| 3 | C1-C2-C3-C4 2°; C2-C3-C4-C5 169°; C3-C4-O7-C8 160°; C4-O7-C8-C9 14° | 0.84 |
| 4 | C1-C2-C3-C4 -116°; C2-C3-C4-C5 175°; C3-C4-O7-C8 166°; C4-O7-C8-C9 98° | 1.23 |

**C=CC[C@@H](C#N)[S@@](C)=O**

| conformer | shape | relative energy (kcal/mol) |
| --- | --- | --- |
| 1 | C1-C2-C3-C4 115°; C2-C3-C4-C5 71°; C3-C4-S7-C8 -65° | 0.00 |
| 2 | C1-C2-C3-C4 112°; C2-C3-C4-C5 174°; C3-C4-S7-C8 -165° | 0.28 |
| 3 | C1-C2-C3-C4 116°; C2-C3-C4-C5 60°; C3-C4-S7-C8 -171° | 0.33 |
| 4 | C1-C2-C3-C4 -5°; C2-C3-C4-C5 75°; C3-C4-S7-C8 -64° | 0.57 |
| 5 | C1-C2-C3-C4 -129°; C2-C3-C4-C5 -42°; C3-C4-S7-C8 -75° | 0.90 |

**C=CC[C@@H](C#N)[S@](C)=O**

| conformer | shape | relative energy (kcal/mol) |
| --- | --- | --- |
| 1 | C1-C2-C3-C4 -113°; C2-C3-C4-C5 -56°; C3-C4-S7-C8 169° | 0.00 |
| 2 | C1-C2-C3-C4 114°; C2-C3-C4-C5 64°; C3-C4-S7-C8 172° | 0.19 |
| 3 | C1-C2-C3-C4 -113°; C2-C3-C4-C5 68°; C3-C4-S7-C8 172° | 0.35 |
| 4 | C1-C2-C3-C4 108°; C2-C3-C4-C5 -59°; C3-C4-S7-C8 169° | 0.68 |
| 5 | C1-C2-C3-C4 0°; C2-C3-C4-C5 69°; C3-C4-S7-C8 172° | 0.89 |

**C=CC[C@@H](C#N)[N+](=O)[O-]**

| conformer | shape | relative energy (kcal/mol) |
| --- | --- | --- |
| 1 | C1-C2-C3-C4 -112°; C2-C3-C4-C5 -62°; C3-C4-N7-O8 -115° | 0.00 |
| 2 | C1-C2-C3-C4 110°; C2-C3-C4-C5 179°; C3-C4-N7-O8 120° | 0.13 |
| 3 | C1-C2-C3-C4 114°; C2-C3-C4-C5 60°; C3-C4-N7-O8 89° | 0.47 |
| 4 | C1-C2-C3-C4 113°; C2-C3-C4-C5 -63°; C3-C4-N7-O8 67° | 0.69 |
| 5 | C1-C2-C3-C4 -4°; C2-C3-C4-C5 174°; C3-C4-N7-O8 133° | 1.01 |

**C=CCC[C@@H](C#N)C1CC1**

| conformer | shape | relative energy (kcal/mol) |
| --- | --- | --- |
| 1 | C1-C2-C3-C4 -117°; C2-C3-C4-C5 63°; C3-C4-C5-C6 60°; C4-C5-C8-C9 -154° | 0.00 |
| 2 | C1-C2-C3-C4 119°; C2-C3-C4-C5 178°; C3-C4-C5-C6 61°; C4-C5-C8-C9 -82° | 0.72 |
| 3 | C1-C2-C3-C4 120°; C2-C3-C4-C5 -59°; C3-C4-C5-C6 176°; C4-C5-C8-C9 -78° | 0.73 |
| 4 | C1-C2-C3-C4 128°; C2-C3-C4-C5 -65°; C3-C4-C5-C6 170°; C4-C5-C8-C9 165° | 0.86 |
| 5 | C1-C2-C3-C4 2°; C2-C3-C4-C5 180°; C3-C4-C5-C6 62°; C4-C5-C8-C9 -155° | 0.92 |

**C=CCC[C@@H](C#N)OC(F)(F)F**

| conformer | shape | relative energy (kcal/mol) |
| --- | --- | --- |
| 1 | C1-C2-C3-C4 117°; C2-C3-C4-C5 -66°; C3-C4-C5-C6 172°; C4-C5-O8-C9 152°; C5-O8-C9-F10 -63° | 0.00 |
| 2 | C1-C2-C3-C4 115°; C2-C3-C4-C5 177°; C3-C4-C5-C6 -62°; C4-C5-O8-C9 149°; C5-O8-C9-F10 56° | 1.10 |
| 3 | C1-C2-C3-C4 119°; C2-C3-C4-C5 179°; C3-C4-C5-C6 175°; C4-C5-O8-C9 146°; C5-O8-C9-F10 57° | 1.10 |
| 4 | C1-C2-C3-C4 -118°; C2-C3-C4-C5 -178°; C3-C4-C5-C6 -60°; C4-C5-O8-C9 149°; C5-O8-C9-F10 -63° | 1.11 |
| 5 | C1-C2-C3-C4 -105°; C2-C3-C4-C5 -58°; C3-C4-C5-C6 178°; C4-C5-O8-C9 151°; C5-O8-C9-F10 177° | 1.15 |